**Heats of reaction, computed (isolated molecules, 298.15 K, ±0.03 eV)**

reaction,type,ΔH (eV),ΔG (eV)
Oc1c[nH]c(C2CC2)n1 + ClCl = Oc1nc(C2CC2)[nH]c1Cl + Cl,chlorination of the aromatic ring,-1.090,-1.074
Oc1c[nH]c(C2CC2)n1 + [H][H] = CC(C)c1nc(O)c[nH]1,opening of the three-membered ring with hydrogen,-1.582,-1.238
Oc1c[nH]c(C2CC2)n1 + ClCl = Oc1c[nH]c(C2(Cl)CC2)n1 + Cl,chlorination of a saturated carbon,-1.267,-1.226
Oc1c[nH]c(C2CC2)n1 + O[N+](=O)[O-] = O=[N+]([O-])c1[nH]c(C2CC2)nc1O + O,nitration of the aromatic ring with nitric acid,-1.464,-1.375
Oc1c[nH]c(C2CC2)n1 + ClCl = Oc1c[nH]c(C2CC2Cl)n1 + Cl,chlorination of a saturated carbon,-1.223,-1.200
Oc1c[nH]c(C2CC2)n1 + [H][H] = CCCc1nc(O)c[nH]1,opening of the three-membered ring with hydrogen,-1.537,-1.198